**Calculated conformers of C[C@H]1CCCN(/C=N/O)[C@@H]1N (gas phase, atoms numbered as in the SMILES, hydrogens last, machine-learned potential, ±0.4 kJ/mol)**

conformer: shape | ΔE (kJ/mol)
- 1: C5-N6-C7-N8 140°; C7-N8-O9-H23 178°; N6-C10-N11-H25 -57°; hydrogen bond N11-H···N8 2.14 Å | 0.0
- 2: C5-N6-C7-N8 7°; C7-N8-O9-H23 178°; N6-C10-N11-H25 -179° | 0.7
- 3: C5-N6-C7-N8 -145°; C7-N8-O9-H23 -178°; N6-C10-N11-H25 -59°; hydrogen bond N11-H···N8 2.18 Å | 1.6
- 4: C5-N6-C7-N8 10°; C7-N8-O9-H23 180°; N6-C10-N11-H25 -74° | 1.7
- 5: C5-N6-C7-N8 -10°; C7-N8-O9-H23 -179°; N6-C10-N11-H25 162° | 2.9